Distorted molecules, computed positions (bohr) and forces (hartree/bohr, ±0.00018). Atoms in the order of the SMILES, hydrogens last

C[S@](=O)C1=C[C@H]1[N+](=O)[O-]

Energy above the relaxed shape: 0.0124 hartree

atom x y z Fx Fy Fz
C1 -0.383 -1.882 3.357 -0.0095 0.0067 0.0238
S2 -2.466 -2.739 0.827 0.0270 -0.0126 -0.0258
O3 -1.241 -4.916 -0.545 -0.0166 0.0180 0.0182
C4 -1.556 -0.079 -1.020 -0.0113 0.0276 -0.0214
C5 -2.126 1.951 -2.378 0.0048 -0.0228 0.0227
C6 0.488 1.086 -2.559 0.0076 0.0085 0.0193
N7 2.578 2.528 -1.157 -0.0808 -0.0011 0.0602
O8 1.918 3.440 0.951 0.0151 -0.0079 -0.0320
O9 4.608 2.513 -2.030 0.0553 0.0048 -0.0238
H10 -0.944 0.048 4.150 0.0097 -0.0285 -0.0111
H11 -0.633 -3.419 4.766 0.0005 0.0127 -0.0054
H12 1.563 -1.960 2.687 -0.0025 0.0048 -0.0018
H13 -3.392 3.434 -2.883 -0.0041 0.0023 -0.0029
H14 1.398 0.330 -4.156 0.0048 -0.0124 -0.0201

CC(C)CC#C[Si](C)(C)C

Energy above the relaxed shape: 0.0503 hartree

atom x y z Fx Fy Fz
C1 -7.414 -2.777 -1.814 -0.0278 0.0678 -0.0398
C2 -4.850 -1.401 -1.736 0.0014 -0.0367 0.0092
C3 -3.305 -2.314 -3.959 -0.0047 0.0003 -0.0123
C4 -3.511 -2.327 0.760 -0.0002 0.1112 0.0065
C5 -1.032 -0.993 1.106 -0.0738 -0.0421 -0.0099
C6 0.931 0.066 1.258 0.0700 0.0405 0.0023
Si7 3.958 1.832 1.496 -0.0071 0.0087 0.0298
C8 5.445 2.252 -1.656 -0.0526 -0.0014 0.0295
C9 6.101 -0.074 3.687 0.0212 0.0794 0.0211
C10 3.329 5.104 3.000 0.0235 -0.0337 0.0019
H11 -8.596 -2.094 -0.303 -0.0069 0.0038 0.0071
H12 -7.312 -4.725 -1.586 0.0085 -0.0358 -0.0031
H13 -8.523 -2.230 -3.699 0.0247 -0.0168 0.0385
H14 -5.030 0.701 -1.819 -0.0001 -0.0184 0.0069
H15 -2.934 -4.330 -3.946 -0.0139 -0.0092 0.0019
H16 -1.416 -1.657 -3.822 0.0171 0.0202 -0.0058
H17 -4.222 -1.791 -5.761 0.0093 -0.0023 0.0074
H18 -4.681 -1.708 2.384 0.0027 -0.0058 -0.0071
H19 -3.180 -4.187 0.965 0.0040 -0.0695 -0.0049
H20 5.687 0.483 -2.385 0.0144 -0.0516 -0.0205
H21 7.116 3.192 -1.542 0.0471 0.0303 -0.0003
H22 4.101 3.078 -2.886 -0.0102 0.0187 -0.0127
H23 8.050 1.068 3.897 -0.0412 -0.0281 -0.0061
H24 5.334 -0.252 5.624 0.0020 -0.0007 -0.0119
H25 6.414 -1.808 2.878 0.0122 -0.0445 -0.0154
H26 2.072 6.156 1.887 -0.0156 0.0175 -0.0191
H27 5.158 6.065 3.143 -0.0046 0.0014 0.0003
H28 2.489 4.967 4.856 0.0006 -0.0033 0.0065

NC(=O)C(=O)C1CC1

Energy above the relaxed shape: 0.1012 hartree

atom x y z Fx Fy Fz
N1 -4.912 0.191 0.705 -0.2213 0.1916 0.0172
C2 -3.115 1.595 0.317 0.1396 0.0140 -0.0222
O3 -2.726 3.845 0.068 -0.0194 0.0056 0.0025
C4 -0.966 -0.354 0.160 0.0371 0.0037 -0.0060
O5 -1.444 -2.586 0.417 0.0058 -0.0019 -0.0007
C6 1.578 0.652 -0.297 0.0019 -0.0029 -0.0002
C7 3.738 -0.771 0.938 0.0010 0.0000 0.0006
C8 3.347 -1.010 -1.823 0.0003 0.0004 0.0001
H9 -6.917 1.604 0.904 0.0751 -0.0549 -0.0076
H10 -5.470 -1.369 0.929 -0.0200 -0.1555 0.0169
H11 1.716 2.673 -0.492 -0.0002 0.0000 0.0001
H12 3.190 -2.356 2.101 0.0000 0.0002 -0.0002
H13 5.291 0.359 1.620 0.0000 -0.0001 -0.0003
H14 4.623 -0.046 -3.084 0.0003 0.0000 -0.0002
H15 2.538 -2.753 -2.505 -0.0001 -0.0002 -0.0001

C=C(/C=C\C)CCO

Energy above the relaxed shape: 0.0459 hartree

atom x y z Fx Fy Fz
C1 1.924 1.849 2.130 -0.0090 -0.0135 -0.0312
C2 1.007 1.225 -0.244 0.0902 0.0102 0.0486
C3 -1.381 1.832 -1.217 0.0212 0.0093 -0.0377
C4 -3.499 1.398 -0.142 -0.1064 -0.0111 0.0637
C5 -4.103 0.259 2.527 0.0541 0.0548 -0.0680
C6 2.929 0.061 -1.937 0.0069 -0.0451 -0.0226
C7 2.256 -2.911 -2.270 -0.0350 0.0492 0.0175
O8 2.461 -4.211 0.066 -0.0124 0.0167 0.0084
H9 3.839 1.582 2.895 -0.0092 -0.0049 -0.0161
H10 0.703 2.749 3.389 -0.0196 0.0143 0.0199
H11 -1.433 2.536 -3.128 0.0025 0.0036 -0.0046
H12 -5.286 1.983 -1.009 0.0098 -0.0015 -0.0078
H13 -5.489 -0.990 2.456 -0.0585 -0.0633 -0.0096
H14 -2.421 -0.432 3.160 0.0413 -0.0288 0.0254
H15 -4.695 1.610 3.780 -0.0123 0.0422 0.0285
H16 4.878 0.145 -1.118 -0.0177 0.0030 -0.0094
H17 2.893 0.770 -3.926 0.0013 0.0024 0.0168
H18 3.501 -3.683 -3.613 0.0166 -0.0153 -0.0121
H19 0.250 -2.922 -3.084 0.0239 -0.0062 0.0119
H20 1.650 -3.127 1.372 0.0124 -0.0160 -0.0214

C/C=C\Cc1ccccc1

Energy above the relaxed shape: 0.0109 hartree

atom x y z Fx Fy Fz
C1 -2.402 1.249 -5.850 0.0020 0.0221 -0.0128
C2 0.220 1.842 -4.943 -0.0204 -0.0053 -0.0070
C3 0.928 2.286 -2.601 0.0187 -0.0029 0.0406
C4 -0.700 2.238 -0.201 0.0024 -0.0298 -0.0340
C5 0.062 0.211 1.661 0.0063 -0.0099 -0.0102
C6 0.492 0.824 4.170 -0.0082 0.0245 0.0054
C7 1.091 -1.023 5.907 0.0187 0.0038 0.0246
C8 1.493 -3.499 5.135 -0.0060 0.0051 0.0361
C9 1.091 -4.114 2.686 -0.0009 -0.0005 -0.0255
C10 0.417 -2.330 0.925 -0.0089 0.0284 -0.0234
H11 -2.459 -0.479 -6.900 0.0027 -0.0122 -0.0064
H12 -3.773 1.092 -4.365 -0.0050 0.0012 0.0079
H13 -3.057 2.736 -7.191 0.0035 -0.0085 0.0098
H14 1.660 1.906 -6.337 0.0097 0.0000 -0.0133
H15 2.973 2.548 -2.227 -0.0140 0.0017 -0.0036
H16 -0.519 4.012 0.685 -0.0052 0.0227 0.0113
H17 -2.646 1.849 -0.830 0.0037 0.0083 0.0084
H18 0.317 2.829 4.789 0.0005 -0.0184 -0.0052
H19 1.506 -0.469 7.882 -0.0062 -0.0054 -0.0142
H20 1.960 -4.934 6.522 0.0019 0.0021 -0.0028
H21 1.370 -5.962 2.035 0.0038 -0.0261 -0.0052
H22 0.210 -2.767 -1.122 0.0009 -0.0009 0.0193

N#Cc1ccc([C@H]2C(=O)NC(=O)[C@H]2CF)cc1

Energy above the relaxed shape: 0.4330 hartree

atom x y z Fx Fy Fz
N1 -8.639 -2.859 -5.326 -0.2317 -0.0392 -0.1113
C2 -6.789 -2.509 -4.578 0.1675 0.0078 0.1086
C3 -4.753 -2.262 -2.996 0.0721 0.0271 0.0064
C4 -3.117 -0.463 -3.881 0.0462 0.0263 0.0258
C5 -0.795 -0.016 -2.415 0.0159 0.0827 -0.0464
C6 0.029 -1.086 -0.178 -0.2417 -0.0983 -0.1641
C7 2.122 -0.882 0.937 0.2148 0.1353 0.1123
C8 4.623 0.565 -0.210 -0.2070 -0.3527 -0.4021
O9 5.286 -0.245 -2.652 -0.0332 0.0343 0.1025
N10 5.794 1.912 0.861 0.1499 0.2378 0.2682
C11 4.448 2.314 3.437 -0.0732 -0.1382 -0.2046
O12 5.345 3.568 4.742 0.1152 0.1781 0.2151
C13 1.965 1.023 3.235 -0.0111 0.0385 -0.0063
C14 -0.065 3.220 3.336 -0.0147 -0.0824 -0.1565
F15 0.478 4.731 0.732 -0.0067 -0.0240 0.0695
C16 -1.625 -3.440 0.455 -0.0518 0.1875 -0.2526
C17 -3.885 -3.532 -0.826 -0.0526 -0.1113 0.0489
H18 -3.628 0.728 -5.561 0.0132 -0.0147 0.0199
H19 0.419 1.752 -3.197 -0.0270 -0.0481 0.0183
H20 2.838 -2.576 1.543 0.0203 -0.0409 0.0231
H21 7.249 2.871 0.246 0.0252 0.0133 -0.0067
H22 1.707 -0.062 4.793 -0.0095 -0.0279 0.0573
H23 -1.883 2.177 2.643 0.0266 0.0261 0.0211
H24 -0.345 4.393 4.819 0.0053 0.0393 0.0430
H25 -1.103 -3.898 1.954 0.0627 -0.1097 0.2380
H26 -5.136 -5.350 -0.007 0.0255 0.0532 -0.0275